Tautomeric equilibria (computed, isolated molecules, 298.15 K, machine-learned potential, ±0.4 kcal/mol)

tautomer A,tautomer B,ΔH (A to B) (kcal/mol),ΔG (A to B) (kcal/mol)
CC(=CO)CC(C)(C)C,CC(C=O)CC(C)(C)C,-6.2,-6.8
CC(=CO)CC(F)(F)F,CC(C=O)CC(F)(F)F,-6.8,-7.0
CC(=CO)CN(C)C,CC(C=O)CN(C)C,-2.3,-3.1
CC(=CO)CS(C)(=O)=O,CC(C=O)CS(C)(=O)=O,-3.1,-4.1
CC(CBr)=C(O)O,CC(CBr)C(=O)O,-21.7,-21.5